Proton affinities, computed (gas phase, 298.15 K, ±0.4 kcal/mol)

C=CPCC(N)=O:

ion formed,atom,proton affinity (kcal/mol)
C=C[PH2+]CC(N)=O,P,219.9
C=CPCC(N)=[OH+],O,214.4

C=CPCCCO:

ion formed,atom,proton affinity (kcal/mol)
C=C[PH2+]CCCO,P,226.1

C=CPCOC(F)(F)F:

ion formed,atom,proton affinity (kcal/mol)
C=C[PH2+]COC(F)(F)F,P,203.2
C=CPC[OH+]C(F)(F)F,O,173.7

C=CPCS:

ion formed,atom,proton affinity (kcal/mol)
C=C[PH2+]CS,P,213.0
C=CPC[SH2+],S,191.6